Conformers, computed (isolated molecules, atoms numbered as in the SMILES, hydrogens last, ±0.1 kcal/mol)

CS[C@](O)(Nc1cc[nH]n1)N1CC[C@@H]2C[C@](N)(C(C)C)S[C@H]21

conformer,shape,ΔE (kcal/mol)
1,C1-S2-C3-O4 -23°; S2-C3-O4-H26 -175°; S2-C3-N5-C6 172°; C3-N5-C6-C7 164°; S2-C3-N11-C12 63°; hydrogen bond O4-H···N10 2.02 Å,0.00
2,C1-S2-C3-O4 5°; S2-C3-O4-H26 -77°; S2-C3-N5-C6 65°; C3-N5-C6-C7 -155°; S2-C3-N11-C12 -62°; hydrogen bond O4-H···N10 1.89 Å,0.56
3,C1-S2-C3-O4 67°; S2-C3-O4-H26 32°; S2-C3-N5-C6 -46°; C3-N5-C6-C7 -43°; S2-C3-N11-C12 -54°,1.11
4,C1-S2-C3-O4 7°; S2-C3-O4-H26 -77°; S2-C3-N5-C6 65°; C3-N5-C6-C7 -155°; S2-C3-N11-C12 -62°; hydrogen bond O4-H···N10 1.89 Å,2.13
5,C1-S2-C3-O4 -68°; S2-C3-O4-H26 -51°; S2-C3-N5-C6 -176°; C3-N5-C6-C7 -62°; S2-C3-N11-C12 -157°,3.24

O=S(=O)(c1ccncn1)[C@H]1CCCCCO1

conformer,shape,ΔE (kcal/mol)
1,O1-S2-C4-C5 16°; O1-S2-C10-C11 -72°,0.00
2,O1-S2-C4-C5 19°; O1-S2-C10-C11 -66°,2.02
3,O1-S2-C4-C5 -120°; O1-S2-C10-C11 68°,2.54
4,O1-S2-C4-C5 109°; O1-S2-C10-C11 173°,3.14
5,O1-S2-C4-C5 19°; O1-S2-C10-C11 -65°,3.17

c1ccc(Cc2cccc(-c3cccs3)c2)cc1

conformer,shape,ΔE (kcal/mol)
1,C3-C4-C5-C6 64°; C4-C5-C6-C7 -128°; C9-C10-C11-C12 153°,0.00
2,C3-C4-C5-C6 -64°; C4-C5-C6-C7 117°; C9-C10-C11-C12 26°,0.15
3,C3-C4-C5-C6 118°; C4-C5-C6-C7 -64°; C9-C10-C11-C12 -28°,0.16
4,C3-C4-C5-C6 -117°; C4-C5-C6-C7 60°; C9-C10-C11-C12 -28°,0.17
5,C3-C4-C5-C6 -71°; C4-C5-C6-C7 112°; C9-C10-C11-C12 -24°,0.27

C[C@H]1CCC[C@H](Cl)N1

conformer,shape,ΔE (kcal/mol)
1,C1 on C2 equatorial; Cl7 on C6 axial,0.00
2,C1 on C2 axial; Cl7 on C6 equatorial,7.17

C[C@H]1CCC[C@@H](Cl)N1

conformer,shape,ΔE (kcal/mol)
1,C1 on C2 equatorial; Cl7 on C6 equatorial,0.00
2,C1 on C2 equatorial; Cl7 on C6 equatorial,1.19
3,differs in other angles,2.19
4,differs in other angles,5.30

C[S@](=O)C=C=Cc1ccc([N+](=O)[O-])cc1

conformer,shape,ΔE (kcal/mol)
1,C1-S2-C4-C5 -126°; C5-C6-C7-C8 4°; C9-C10-N11-O12 1°,0.00
2,C1-S2-C4-C5 -122°; C5-C6-C7-C8 6°; C9-C10-N11-O12 180°,0.01
3,C1-S2-C4-C5 116°; C5-C6-C7-C8 178°; C9-C10-N11-O12 1°,0.09
4,C1-S2-C4-C5 -65°; C5-C6-C7-C8 -177°; C9-C10-N11-O12 0°,1.03
5,C1-S2-C4-C5 -66°; C5-C6-C7-C8 4°; C9-C10-N11-O12 1°,1.38